**Reaction enthalpies from bond strengths, computed (gas phase, 298.15 K, bond dissociation enthalpies in kJ/mol, ±2 kJ/mol)**

CCOC(=O)C(O)CN + OO (hydrogen peroxide) → NCO + CCOC(=O)C(O)O
Broken: C-C in CCOC(=O)C(O)CN 295, O-O in OO (hydrogen peroxide) 210
Formed: C-O in NCO 387, C-O in CCOC(=O)C(O)O 353
ΔH = 505 - 740 = -235 kJ/mol